# Computed bond lengths and angles (isolated molecules, atoms numbered as in the SMILES, hydrogens last)

## Cc1ccc([C@@H](O)C(=O)CO)cc1

| bond | length (Å) |
| --- | --- |
| C1-C2 | 1.502 |
| C2:C3 | 1.391 |
| C3:C4 | 1.393 |
| C4:C5 | 1.389 |
| C5-C6 | 1.510 |
| C6-O7 | 1.400 |
| C6-C8 | 1.523 |
| C8=O9 | 1.214 |
| C8-C10 | 1.507 |
| C10-O11 | 1.399 |
| C5:C12 | 1.395 |
| C12:C13 | 1.386 |
| C13:C2 | 1.398 |

| angle | value (degrees) |
| --- | --- |
| C1-C2-C3 | 121.3 |
| C1-C2-C13 | 120.5 |
| C3-C2-C13 | 118.2 |
| C2-C3-C4 | 120.9 |
| C3-C4-C5 | 120.4 |
| C4-C5-C6 | 120.8 |
| C4-C5-C12 | 119.1 |
| C6-C5-C12 | 120.0 |
| C5-C6-O7 | 111.9 |
| C5-C6-C8 | 110.4 |
| O7-C6-C8 | 109.5 |
| C6-C8-O9 | 120.1 |
| C6-C8-C10 | 119.5 |
| O9-C8-C10 | 120.3 |

## C=C/C=C(/C(=O)c1ccccc1)[S@@](C)=O

| bond | length (Å) |
| --- | --- |
| C1=C2 | 1.341 |
| C2-C3 | 1.451 |
| C3=C4 | 1.349 |
| C4-C5 | 1.484 |
| C5=O6 | 1.222 |
| C5-C7 | 1.491 |
| C7:C8 | 1.396 |
| C8:C9 | 1.391 |
| C9:C10 | 1.390 |
| C10:C11 | 1.393 |
| C11:C12 | 1.387 |
| C4-S13 | 1.805 |
| S13-C14 | 1.800 |
| S13=O15 | 1.483 |
| C12:C7 | 1.396 |

| angle | value (degrees) |
| --- | --- |
| C1-C2-C3 | 120.1 |
| C2-C3-C4 | 128.4 |
| C3-C4-C5 | 122.5 |
| C3-C4-S13 | 125.2 |
| C5-C4-S13 | 112.2 |
| C4-C5-O6 | 118.9 |
| C4-C5-C7 | 120.6 |
| O6-C5-C7 | 120.6 |
| C5-C7-C8 | 122.4 |
| C5-C7-C12 | 117.8 |
| C8-C7-C12 | 119.7 |
| C7-C8-C9 | 120.0 |
| C8-C9-C10 | 120.1 |
| C9-C10-C11 | 120.1 |

## C(#C[C@@H]1CCCCN1CCc1cncnn1)c1ccccc1

| bond | length (Å) |
| --- | --- |
| C1#C2 | 1.209 |
| C2-C3 | 1.463 |
| C3-C4 | 1.537 |
| C4-C5 | 1.525 |
| C5-C6 | 1.525 |
| C6-C7 | 1.526 |
| C7-N8 | 1.460 |
| N8-C9 | 1.461 |
| C9-C10 | 1.532 |
| C10-C11 | 1.495 |
| C11:C12 | 1.401 |
| C12:N13 | 1.321 |
| N13:C14 | 1.339 |
| C14:N15 | 1.327 |
| N15:N16 | 1.333 |
| C1-C17 | 1.431 |
| C17:C18 | 1.400 |
| C18:C19 | 1.389 |
| C19:C20 | 1.391 |
| C20:C21 | 1.391 |
| C21:C22 | 1.388 |
| N8-C3 | 1.470 |
| N16:C11 | 1.332 |
| C22:C17 | 1.399 |

| angle | value (degrees) |
| --- | --- |
| C2-C1-C17 | 178.2 |
| C1-C2-C3 | 176.6 |
| C2-C3-C4 | 110.9 |
| C2-C3-N8 | 110.8 |
| C4-C3-N8 | 113.1 |
| C3-C4-C5 | 110.2 |
| C4-C5-C6 | 110.4 |
| C5-C6-C7 | 109.8 |
| C6-C7-N8 | 113.8 |
| C7-N8-C9 | 113.8 |
| C7-N8-C3 | 110.2 |
| C9-N8-C3 | 114.2 |
| N8-C9-C10 | 110.7 |
| C9-C10-C11 | 111.4 |